Calculated geometry (gas phase, Å, at the energy minimum)

18
C5H8F2O2S
H 2.01 1.49 -0.80
C -1.57 -2.42 0.11
C -0.82 -1.97 -1.11
F -2.80 -2.84 -0.27
H -1.69 -1.64 0.86
H 0.61 2.08 1.85
F -0.94 -3.48 0.68
H -1.38 -1.18 -1.61
C 0.37 0.29 -0.20
O 0.33 3.28 0.18
H -0.69 -2.82 -1.78
H 2.02 2.95 1.24
H -0.47 2.80 -0.03
H 2.29 0.58 0.68
O -0.78 0.66 -0.15
C 1.55 1.17 0.14
C 1.13 2.39 0.94
S 0.82 -1.34 -0.71
SMILES: O=C(CCO)SCC(F)F